**Computed bond dissociation enthalpy by substituent (isolated molecules, 298.15 K, from a machine-learned potential, ±0.5 kcal/mol)**

| substituent | molecule | product | bond dissociation enthalpy (kcal/mol) |
| --- | --- | --- | --- |
| mercapto | FCCCCCS | [CH2]CF + [CH2]CCS | 90.0 |
| H | CCCCCF | [CH2]CC + [CH2]CF | 90.0 |
| cyclopropyl | FCCCCCC1CC1 | [CH2]CF + [CH2]CCC1CC1 | 90.1 |
| acetamido | CC(=O)NCCCCCF | [CH2]CCNC(C)=O + [CH2]CF | 90.1 |
| bromo | FCCCCCBr | [CH2]CF + [CH2]CCBr | 90.4 |

| substituent | molecule | product | bond dissociation enthalpy (kcal/mol) |
| --- | --- | --- | --- |
| methyl | Cc1ccc2ccc(Cc3ccccc3)nc2c1 | Cc1[c]cc2ccc(Cc3ccccc3)nc2c1 + [H] | 112.8 |
| hydroxy | Oc1ccc2ccc(Cc3ccccc3)nc2c1 | Oc1[c]cc2ccc(Cc3ccccc3)nc2c1 + [H] | 114.3 |
| bromo | Brc1ccc2ccc(Cc3ccccc3)nc2c1 | Brc1[c]cc2ccc(Cc3ccccc3)nc2c1 + [H] | 114.4 |
| chloro | Clc1ccc2ccc(Cc3ccccc3)nc2c1 | Clc1[c]cc2ccc(Cc3ccccc3)nc2c1 + [H] | 114.8 |
| fluoro | Fc1ccc2ccc(Cc3ccccc3)nc2c1 | Fc1[c]cc2ccc(Cc3ccccc3)nc2c1 + [H] | 115.4 |

| substituent | molecule | product | bond dissociation enthalpy (kcal/mol) |
| --- | --- | --- | --- |
| isopropyl | CC(=O)c1ccnc(C(C)C)n1 | CC(=O)c1[c]cnc(C(C)C)n1 + [H] | 116.4 |
| acetyl | CC(=O)c1ccnc(C(C)=O)n1 | CC(=O)c1[c]cnc(C(C)=O)n1 + [H] | 116.5 |
| 4-chlorophenyl | CC(=O)c1ccnc(-c2ccc(Cl)cc2)n1 | CC(=O)c1[c]cnc(-c2ccc(Cl)cc2)n1 + [H] | 116.8 |
| mercapto | CC(=O)c1ccnc(S)n1 | CC(=O)c1[c]cnc(S)n1 + [H] | 117.1 |
| chloro | CC(=O)c1ccnc(Cl)n1 | CC(=O)c1[c]cnc(Cl)n1 + [H] | 117.3 |